## Conformers, calculated (isolated molecules, atoms numbered as in the SMILES, hydrogens last, ±0.4 kJ/mol)

### CC(=O)COC(=O)OCCc1ccccc1

{"conformer": "1", "shape": "C1-C2-C4-O5 -6°; C2-C4-O5-C6 -78°; C4-O5-C6-O7 2°; O5-C6-O8-C9 179°; C6-O8-C9-C10 -81°", "delta_e_kj_per_mol": 0.00}
{"conformer": "2", "shape": "C1-C2-C4-O5 3°; C2-C4-O5-C6 80°; C4-O5-C6-O7 -5°; O5-C6-O8-C9 -171°; C6-O8-C9-C10 99°", "delta_e_kj_per_mol": 0.58}
{"conformer": "3", "shape": "C1-C2-C4-O5 175°; C2-C4-O5-C6 -71°; C4-O5-C6-O7 -8°; O5-C6-O8-C9 -179°; C6-O8-C9-C10 180°", "delta_e_kj_per_mol": 1.91}
{"conformer": "4", "shape": "C1-C2-C4-O5 -174°; C2-C4-O5-C6 72°; C4-O5-C6-O7 7°; O5-C6-O8-C9 -178°; C6-O8-C9-C10 78°", "delta_e_kj_per_mol": 2.84}
{"conformer": "5", "shape": "C1-C2-C4-O5 -174°; C2-C4-O5-C6 73°; C4-O5-C6-O7 6°; O5-C6-O8-C9 -179°; C6-O8-C9-C10 -179°", "delta_e_kj_per_mol": 3.40}

### C[S@@](=O)[C@@H](CCCl)N=O

{"conformer": "1", "shape": "C1-S2-C4-C5 -175°; S2-C4-C5-C6 -176°; C4-C5-C6-Cl7 62°; S2-C4-N8-O9 -99°", "delta_e_kj_per_mol": 0.00}
{"conformer": "2", "shape": "C1-S2-C4-C5 -67°; S2-C4-C5-C6 -146°; C4-C5-C6-Cl7 -61°; S2-C4-N8-O9 86°", "delta_e_kj_per_mol": 3.61}
{"conformer": "3", "shape": "C1-S2-C4-C5 -164°; S2-C4-C5-C6 -177°; C4-C5-C6-Cl7 63°; S2-C4-N8-O9 105°", "delta_e_kj_per_mol": 3.92}
{"conformer": "4", "shape": "C1-S2-C4-C5 -157°; S2-C4-C5-C6 -61°; C4-C5-C6-Cl7 -60°; S2-C4-N8-O9 111°", "delta_e_kj_per_mol": 4.14}
{"conformer": "5", "shape": "C1-S2-C4-C5 -177°; S2-C4-C5-C6 -175°; C4-C5-C6-Cl7 176°; S2-C4-N8-O9 -96°", "delta_e_kj_per_mol": 7.38}

17
C[S@@](=O)[C@@H](CCCl)N=O conformer 1, 0.00 kJ/mol
C -0.23 2.27 -1.60
S -0.61 1.66 0.04
O -2.06 1.37 0.08
C 0.25 0.03 -0.06
C -0.04 -0.72 1.22
C 0.69 -2.04 1.32
Cl 2.47 -1.79 1.32
N -0.21 -0.60 -1.32
O -1.08 -1.43 -1.14
H 0.85 2.29 -1.74
H -0.71 1.64 -2.35
H -0.64 3.28 -1.64
H 1.31 0.27 -0.20
H 0.22 -0.09 2.06
H -1.12 -0.91 1.27
H 0.47 -2.70 0.49
H 0.45 -2.54 2.25

17
C[S@@](=O)[C@@H](CCCl)N=O conformer 2, 3.61 kJ/mol
C 0.31 0.71 -2.29
S -1.12 -0.09 -1.55
O -0.92 -1.54 -1.75
C -0.70 0.22 0.23
C 0.54 -0.55 0.64
C 0.47 -1.02 2.08
Cl 0.34 0.37 3.21
N -0.51 1.69 0.35
O -1.55 2.28 0.55
H 0.21 0.57 -3.36
H 0.30 1.78 -2.05
H 1.22 0.24 -1.93
H -1.61 -0.08 0.76
H 0.62 -1.44 0.01
H 1.41 0.08 0.49
H 1.37 -1.56 2.36
H -0.40 -1.64 2.26

17
C[S@@](=O)[C@@H](CCCl)N=O conformer 3, 3.92 kJ/mol
C -2.55 0.78 -0.56
S -1.52 -0.69 -0.65
O -1.14 -0.89 -2.06
C -0.05 -0.02 0.25
C 1.11 -0.95 -0.05
C 2.38 -0.57 0.68
Cl 2.17 -0.68 2.46
N 0.27 1.33 -0.24
O -0.06 2.21 0.53
H -2.62 1.11 0.47
H -2.12 1.56 -1.19
H -3.52 0.48 -0.94
H -0.33 0.02 1.31
H 0.83 -1.97 0.22
H 1.30 -0.93 -1.12
H 2.67 0.46 0.47
H 3.19 -1.23 0.42

17
C[S@@](=O)[C@@H](CCCl)N=O conformer 4, 4.14 kJ/mol
C -1.91 1.69 -0.40
S -0.15 1.33 -0.23
O 0.29 1.86 1.07
C -0.28 -0.51 -0.09
C 0.97 -1.00 0.61
C 2.26 -0.71 -0.13
Cl 2.28 -1.47 -1.75
N -1.45 -0.86 0.74
O -2.33 -1.39 0.10
H -2.41 1.47 0.54
H -2.32 1.09 -1.22
H -1.98 2.74 -0.64
H -0.40 -0.89 -1.10
H 1.02 -0.53 1.59
H 0.88 -2.08 0.76
H 3.11 -1.11 0.41
H 2.41 0.36 -0.28